Tautomeric equilibria (computed, isolated molecules, 298.15 K, ±0.4 to 0.9 kcal/mol)

{"tautomer_a": "CP(C)C1=COC(=S)C1", "tautomer_b": "CP(C)c1coc(S)c1", "delta_h_a_to_b_kcal_per_mol": -3.7, "delta_g_a_to_b_kcal_per_mol": -4.1}
{"tautomer_a": "CP(C)c1nc(OC(F)(F)F)cc(C(=N)O)n1", "tautomer_b": "CP(C)c1nc(OC(F)(F)F)cc(C(N)=O)n1", "delta_h_a_to_b_kcal_per_mol": -11.9, "delta_g_a_to_b_kcal_per_mol": -12.4}
{"tautomer_a": "CP(C)c1nc(F)c[nH]1", "tautomer_b": "CP(C)c1ncc(F)[nH]1", "delta_h_a_to_b_kcal_per_mol": 5.0, "delta_g_a_to_b_kcal_per_mol": 4.9}
{"tautomer_a": "CP(C)c1nc(=NO)cc[nH]1", "tautomer_b": "CP(C)c1nccc(NO)n1", "delta_h_a_to_b_kcal_per_mol": -5.8, "delta_g_a_to_b_kcal_per_mol": -6.1}
{"tautomer_a": "CP(C)c1nccc(=NO)[nH]1", "tautomer_b": "CP(C)c1nccc(NO)n1", "delta_h_a_to_b_kcal_per_mol": -1.5, "delta_g_a_to_b_kcal_per_mol": -1.7}
{"tautomer_a": "CP(C)c1ncccc1N=c1cc2ccccc2n[nH]1", "tautomer_b": "CP(C)c1ncccc1Nc1cc2ccccc2nn1", "delta_h_a_to_b_kcal_per_mol": -9.5, "delta_g_a_to_b_kcal_per_mol": -9.3}
{"tautomer_a": "CP(C)C1=NN=NC1=C(O)OCn1nnc([N+](=O)[O-])n1", "tautomer_b": "CP(C)c1nn[nH]c1C(=O)OCn1nnc([N+](=O)[O-])n1", "delta_h_a_to_b_kcal_per_mol": -30.5, "delta_g_a_to_b_kcal_per_mol": -30.4}
{"tautomer_a": "CP(C)C1=NN=NC1C(=O)OCn1nnc([N+](=O)[O-])n1", "tautomer_b": "CP(C)c1nn[nH]c1C(=O)OCn1nnc([N+](=O)[O-])n1", "delta_h_a_to_b_kcal_per_mol": -24.1, "delta_g_a_to_b_kcal_per_mol": -23.9}
{"tautomer_a": "CP(C)c1[nH]nnc1C(=O)OCn1nnc([N+](=O)[O-])n1", "tautomer_b": "CP(C)c1nn[nH]c1C(=O)OCn1nnc([N+](=O)[O-])n1", "delta_h_a_to_b_kcal_per_mol": 1.2, "delta_g_a_to_b_kcal_per_mol": 0.8}
{"tautomer_a": "CP(C)c1n[nH]nc1C(=O)OCn1nnc([N+](=O)[O-])n1", "tautomer_b": "CP(C)c1nn[nH]c1C(=O)OCn1nnc([N+](=O)[O-])n1", "delta_h_a_to_b_kcal_per_mol": 2.4, "delta_g_a_to_b_kcal_per_mol": 2.2}